Geometry and vibrations, calculated (gas phase, Å, at the energy minimum):

N#C[C@@H]1CSC[C@@H]1[C@H](CN)O[C@H](N)CCO, C10H19N3O2S

35
N#C[C@@H]1CSC[C@@H]1[C@H](CN)O[C@H](N)CCO C10H19N3O2S
H -1.7602 0.9797 -4.0811
H 1.4896 0.5689 4.5657
H -0.6341 -2.8734 1.1782
H 1.8711 -2.1302 -0.1590
H 0.3499 -2.3804 -1.0031
N -0.0067 0.2745 -3.3160
C -2.7274 1.1731 -2.4331
H -0.9796 -0.8627 -1.9060
H -0.9523 2.1791 -1.7368
H 2.3078 0.0099 0.9547
N 0.3743 -2.8738 1.0870
H -0.6369 -0.5185 0.4306
C 1.8488 0.5801 3.5400
H -3.1911 0.1837 -2.3321
H 0.5071 1.1453 -3.3865
C 0.4216 -0.5901 0.1476
O -2.5247 1.4949 -3.7931
C 1.2502 0.1278 1.2070
H -0.1561 1.7719 1.2650
H 2.9044 0.3166 3.5290
N -1.4821 -0.4520 3.2294
C -0.4737 0.1073 -1.9672
S 1.6203 2.2412 2.8276
H 0.6320 -0.4710 -3.5595
C -0.3488 -0.4241 2.9983
C 0.7875 -2.0585 -0.0514
H 1.3589 2.1580 0.4331
H 0.6553 -3.8350 0.9519
H -3.4346 1.9034 -2.0446
C 1.0751 -0.3908 2.6465
C 0.9232 1.6173 1.2669
H -1.7139 1.1210 -0.5509
H 1.4489 -1.4075 2.7439
O 0.6456 0.0995 -1.0758
C -1.4495 1.2148 -1.6060

Frequencies (harmonic, cm-1): 30, 36, 53, 66, 80, 93, 109, 135, 149, 190, 209, 214, 236, 258, 273, 292, 320, 352, 394, 416, 426, 453, 469, 500, 547, 598, 635, 655, 680, 728, 767, 829, 841, 852, 876, 886, 910, 927, 961, 987, 988, 1017, 1029, 1045, 1053, 1086, 1098, 1110, 1118, 1126, 1164, 1185, 1187, 1190, 1206, 1232, 1251, 1253, 1288, 1300, 1313, 1330, 1344, 1349, 1373, 1379, 1395, 1399, 1420, 1433, 1443, 1469, 1481, 1494, 1499, 1519, 1521, 1663, 1668, 2287, 2983, 2992, 2994, 3015, 3038, 3044, 3062, 3072, 3073, 3091, 3099, 3115, 3134, 3149, 3498, 3502, 3585, 3591, 3712
Zero-point energy: 188.5 kcal/mol
Entropy at 298.15 K (vibrations below 60 cm^-1 counted as 60): 565.8 J/(mol K)
Rotational constants (GHz): 0.681, 0.264, 0.237

N#C[C@@H]1CSC[C@H]1[C@@H](CN)O[C@@H](N)CCO, C10H19N3O2S

35
N#C[C@@H]1CSC[C@H]1[C@@H](CN)O[C@@H](N)CCO C10H19N3O2S
H -0.5080 -3.8129 1.0714
H 1.1101 -1.3309 -1.9213
N -0.0609 -2.9348 0.8482
O -2.1553 2.2474 -0.6837
C -1.5762 1.7991 1.5797
H 1.6449 1.2081 -0.3530
H -0.0285 -2.3835 1.6963
H -2.0088 -1.3988 2.3334
H -1.3511 3.6828 0.5789
H -0.8509 2.0282 2.3650
H -0.7392 -2.7578 -1.1165
H 2.1481 -0.9961 0.9193
C -1.2550 2.6185 0.3485
H -1.7474 2.4510 -1.5302
H -0.2242 2.4343 0.0419
C -0.2673 -0.8086 -0.3864
H 3.0006 0.1877 -2.8888
C 1.1401 -0.7756 -0.9790
H 3.5782 1.4600 -1.7979
H -2.2923 0.0837 0.5282
C 0.7185 1.3697 -2.1977
O -0.2562 -0.0542 0.8183
C -0.8144 -2.2158 -0.1718
H -0.9330 -0.3140 -1.1052
C 1.6150 0.6535 -1.2931
N -1.9432 -0.4042 2.4947
C 2.2550 -1.3446 -0.1053
C 3.0283 0.5243 -1.8539
H -1.2782 -0.2441 3.2394
H -2.5661 2.0606 1.9520
H 2.2596 -2.4277 -0.1105
H -1.8847 -2.1279 0.0540
S 3.8272 -0.7230 -0.7996
C -1.5651 0.3070 1.3081
N -0.0199 1.9384 -2.8834

Frequencies (harmonic, cm-1): 38, 48, 88, 91, 102, 115, 138, 144, 155, 164, 185, 226, 249, 251, 265, 289, 325, 338, 374, 395, 428, 441, 465, 524, 526, 550, 568, 593, 683, 759, 770, 795, 818, 827, 854, 884, 908, 915, 959, 976, 988, 1003, 1033, 1052, 1061, 1084, 1099, 1102, 1106, 1134, 1158, 1160, 1182, 1208, 1217, 1232, 1254, 1266, 1283, 1299, 1304, 1330, 1335, 1359, 1371, 1374, 1385, 1413, 1432, 1435, 1440, 1454, 1473, 1497, 1504, 1521, 1526, 1647, 1667, 2286, 2977, 2999, 3022, 3036, 3044, 3065, 3066, 3072, 3074, 3088, 3091, 3111, 3134, 3173, 3505, 3516, 3596, 3608, 3806
Zero-point energy: 188.5 kcal/mol
Entropy at 298.15 K (vibrations below 60 cm^-1 counted as 60): 556.2 J/(mol K)
Rotational constants (GHz): 0.588, 0.378, 0.276

Cc1cc(S)c([Si](C)(C)CS(N)(=O)=O)cc1Br, C10H16BrNO2S2Si

33
Cc1cc(S)c([Si](C)(C)CS(N)(=O)=O)cc1Br C10H16BrNO2S2Si
C -0.5737 1.8024 -1.8996
H 0.3067 -2.2893 2.1743
H -1.1576 0.1873 -4.8618
H 1.4576 1.4998 3.3549
C 0.3422 0.2533 -0.2663
C -1.1810 1.0912 -4.2577
H 3.2511 -0.6379 2.3863
S 0.6542 -2.4389 -0.8479
C 0.0799 -1.2627 2.4577
H -0.0543 2.3433 0.0917
H -2.3115 -0.8610 0.2799
H 1.7136 -2.5235 -1.6635
Si 1.0686 0.0078 1.4534
H 1.6033 2.3937 1.8468
O -1.9626 0.3172 2.4736
S -1.6687 -1.0830 2.4021
H -0.3484 -1.2722 -3.2312
C -0.2622 -0.4691 -2.5109
H -2.7536 -2.3410 0.9471
H 2.9118 -1.5781 0.9267
C 1.0198 1.6303 2.3635
H 0.3304 -1.1324 3.5141
C 0.2392 -0.7494 -1.2423
Br -1.1214 3.5690 -2.2956
N -2.0470 -1.6215 0.8903
C -0.0926 1.5356 -0.6254
C -0.6640 0.8142 -2.8797
H 3.4399 0.1034 0.7986
O -2.2646 -2.0032 3.3186
H -2.2048 1.4627 -4.2211
C 2.8321 -0.5921 1.3793
H -0.5815 1.8570 -4.7489
H -0.0007 1.9873 2.4928

Frequencies (harmonic, cm-1): 22, 43, 50, 79, 103, 108, 113, 137, 151, 154, 168, 172, 186, 199, 206, 208, 216, 224, 238, 248, 282, 318, 320, 360, 371, 418, 445, 482, 492, 503, 540, 585, 626, 636, 677, 687, 701, 710, 716, 725, 774, 786, 822, 844, 868, 892, 910, 916, 926, 947, 1024, 1063, 1085, 1092, 1109, 1156, 1164, 1198, 1232, 1273, 1286, 1290, 1295, 1352, 1392, 1419, 1421, 1459, 1464, 1469, 1479, 1487, 1490, 1492, 1564, 1589, 1621, 2684, 3030, 3031, 3044, 3050, 3106, 3109, 3111, 3129, 3134, 3137, 3138, 3180, 3201, 3528, 3642
Zero-point energy: 155.1 kcal/mol
Entropy at 298.15 K (vibrations below 60 cm^-1 counted as 60): 630.1 J/(mol K)
Rotational constants (GHz): 0.402, 0.170, 0.158

O=C(CP(=O)(O)O)OCCl, C3H6ClO5P

16
O=C(CP(=O)(O)O)OCCl C3H6ClO5P
H -0.7069 3.4058 1.2816
C 0.4599 -0.7613 0.8649
P 0.7984 -1.9314 -0.4716
O 1.3830 -0.9564 -1.5849
H 2.1389 -1.3506 -2.0299
O 1.6680 -3.0406 -0.1175
Cl -0.4125 3.2453 -1.0367
O -1.4451 0.1863 -0.2556
H -1.9375 2.3470 0.4935
H -1.2342 -1.5996 -0.9947
C -0.4674 0.3383 0.4363
O -0.6279 -2.3597 -0.9723
O -0.0923 1.5313 0.9312
C -0.8939 2.6315 0.5506
H 1.3944 -0.3577 1.2437
H -0.0248 -1.3282 1.6614

Frequencies (harmonic, cm-1): 25, 48, 92, 103, 123, 172, 261, 282, 311, 343, 397, 423, 444, 478, 592, 616, 724, 775, 792, 855, 895, 907, 967, 1023, 1029, 1050, 1115, 1157, 1206, 1297, 1320, 1360, 1385, 1446, 1488, 1777, 3076, 3128, 3155, 3212, 3643, 3843
Zero-point energy: 67.7 kcal/mol
Entropy at 298.15 K (vibrations below 60 cm^-1 counted as 60): 442.0 J/(mol K)
Rotational constants (GHz): 2.242, 0.483, 0.466